Calculated enthalpies of isomers (isolated molecules, 298.15 K)

C3H9O4P (±0.016 eV)

isomer: enthalpy above the lowest of these (eV)
- COCCP(=O)(O)O: 0.000
- CO[P@](C)(=O)OCO: 0.199

C14H20F3N3O3 (±0.04 eV)

- CC(=O)[C@]1(OC(F)(F)F)CCNCC[C@@H](COc2cn[nH]c2)C1: 0.000
- C[C@H]1[C@H]2c3ncoc3N[C@H]2[C@H](OC(F)(F)F)C[C@]1(CO)N(C)C: 0.038

C13H13NO (±0.011 eV)

- C=CO[C@H](/C=C\C#CC)c1ccncc1: 0.000
- C=CO[C@H](/C=C/C#CC)c1ccncc1: 0.063

C4H10NPS (±0.007 eV)

- CP(C)[C@H]1C[N@]1S: 0.000
- CP(C)[C@H]1C[N@@]1S: 0.033

C10H17ClO (±0.01 eV)

- CC(C)(C)[C@H]1C[C@H](Cl)CCC1=O: 0.000
- CC(C)(C)[C@H]1C[C@@H](Cl)CCC1=O: 0.024

C10H16BrF2N3O2 (±0.012 eV)

- CC(=O)N[C@H](C(=O)N[C@]1(Br)CCCCN1)C(F)F: 0.000
- CC(=O)N[C@H](C(=O)N[C@@]1(Br)CCCCN1)C(F)F: 0.320